Enthalpies of homolysis of C#CCCC(O)CF (computed, isolated molecules, 298.15 K, machine-learned potential, ±1.9 kJ/mol)

bond: radicals formed | enthalpy of homolysis (kJ/mol)
C-C: C#C[CH2] + [CH2]C(O)CF | 335
C-C: C#CC[CH2] + O[CH]CF | 369
C-C: C#CCC[CH]O + [CH2]F | 372
C-H: C#C[CH]CC(O)CF + [H] (hydrogen atom) | 375
C-H: C#CCC[C](O)CF + [H] (hydrogen atom) | 395
C-O: C#CCC[CH]CF + [OH] (hydroxyl radical) | 408
C-H: C#CCCC(O)[CH]F + [H] (hydrogen atom) | 425
C-H: C#CC[CH]C(O)CF + [H] (hydrogen atom) | 427
O-H: C#CCCC([O])CF + [H] (hydrogen atom) | 453
C-F: C#CCCC([CH2])O + [F] (fluorine atom) | 476
C-C: [C]#C + [CH2]CC(O)CF | 526
C-H: [C]#CCCC(O)CF + [H] (hydrogen atom) | 557